A relaxed molecule, calculated positions (Å). Atoms in the order of the SMILES, hydrogens last

atom x y z
O1 1.540 2.952 0.057
N2 2.054 1.906 -0.335
O3 3.146 1.827 -0.886
C4 1.337 0.681 -0.143
C5 0.121 0.616 0.425
S6 -0.749 1.999 1.034
C7 -0.544 -0.704 0.577
C8 -1.639 -1.090 -0.385
C9 -0.324 -1.817 -0.404
H10 1.877 -0.181 -0.491
H11 -1.814 1.259 1.383
H12 -0.701 -0.990 1.608
H13 -2.504 -1.597 0.015
H14 -1.836 -0.406 -1.197
H15 -0.287 -2.821 -0.013
H16 0.324 -1.631 -1.247

SMILES: O=[N+]([O-])/C=C(\S)C1CC1